# Conformers of C(=N\c1ccccc1)/n1nncc1Nc1cncc2ccccc12 (calculated, isolated molecules, atoms numbered as in the SMILES, hydrogens last, ±0.1 kcal/mol)

| conformer | shape | energy above the lowest (kcal/mol) |
| --- | --- | --- |
| 1 | C1-N2-C3-C4 40°; N2-C1-N9-N10 176°; C12-C13-N14-C15 7°; C13-N14-C15-C16 18°; hydrogen bond N14-H···N2 1.95 Å | 0.00 |
| 2 | C1-N2-C3-C4 139°; N2-C1-N9-N10 174°; C12-C13-N14-C15 7°; C13-N14-C15-C16 19°; hydrogen bond N14-H···N2 1.97 Å | 0.13 |
| 3 | C1-N2-C3-C4 42°; N2-C1-N9-N10 175°; C12-C13-N14-C15 -15°; C13-N14-C15-C16 -113°; hydrogen bond N14-H···N2 2.07 Å | 1.07 |
| 4 | C1-N2-C3-C4 138°; N2-C1-N9-N10 -176°; C12-C13-N14-C15 19°; C13-N14-C15-C16 113°; hydrogen bond N14-H···N2 2.06 Å | 1.09 |